# Computed isomers (gas phase, 298.15 K)

## C8H12O3 (±0.2 kcal/mol)

isomer,ΔH relative to the lowest isomer listed (kcal/mol)
C=C(CO/C=C/CO)[C@H]1CO1,0.1
C=C(CO/C=C\CO)[C@H]1CO1,0.0

## C8H16FN (±0.2 kcal/mol)

isomer,ΔH relative to the lowest isomer listed (kcal/mol)
CC(C)[C@H]1CC[C@@H](F)CN1,1.2
CC(C)[C@H]1CC[C@H](F)CN1,0.0

## C5H9NO2S (±0.19 kcal/mol)

isomer,ΔH relative to the lowest isomer listed (kcal/mol)
C[S@](=O)/N=C\C=C/CO,7.2
C[S@](=O)/N=C\C=C\CO,4.6
C[S@](=O)/N=C/C=C\CO,2.1
C[S@](=O)/N=C/C=C/CO,0.0

## C11H14ClF3O4S (±0.3 kcal/mol)

isomer,ΔH relative to the lowest isomer listed (kcal/mol)
CO[C@H]1C[C@H](OC(F)(F)F)[C@H]2C[C@H](C(=O)O)S[C@H]2[C@H]1Cl,2.1
CO[C@H]1C[C@H](OC(F)(F)F)[C@@H]2C[C@H](C(=O)O)S[C@H]2[C@@H]1Cl,1.4
CO[C@H]1C[C@H](OC(F)(F)F)[C@@H]2C[C@H](C(=O)O)S[C@@H]2[C@H]1Cl,0.3
CO[C@H]1C[C@H](OC(F)(F)F)[C@H]2C[C@H](C(=O)O)S[C@@H]2[C@H]1Cl,0.0

## C12H14BrN3O2 (±0.3 kcal/mol)

isomer,ΔH relative to the lowest isomer listed (kcal/mol)
C#C[C@H]1CNC[C@H]2C[C@@](N)([N+](=O)[O-])[C@H]2[C@@]1(Br)C#C,4.3
C#C[C@H]1CNC[C@H]2C[C@](N)([N+](=O)[O-])[C@@H]2[C@@]1(Br)C#C,3.8
C#C[C@H]1CNC[C@H]2C[C@](N)([N+](=O)[O-])[C@H]2[C@@]1(Br)C#C,1.6
C#C[C@H]1CNC[C@H]2C[C@@](N)([N+](=O)[O-])[C@@H]2[C@@]1(Br)C#C,0.0

## C8H15P (±0.19 kcal/mol)

isomer,ΔH relative to the lowest isomer listed (kcal/mol)
C=CC[C@H]1C[C@H]1P(C)C,0.8
C=CC[C@H]1C[C@@H]1P(C)C,0.0

## C8H8N4O (±0.6 kcal/mol)

isomer,ΔH relative to the lowest isomer listed (kcal/mol)
c1nnc2c(OC3CC3)[nH]cc2n1,102.1
Cc1ccc2nn(/C=N\O)nc2c1,89.1
c1cncc(OCc2c[nH]nn2)c1,69.5
O[C@H](c1ccccc1)c1nnn[nH]1,62.7
OCCc1nncc2nccnc12,61.7
O=C(Cc1cnn[nH]1)c1ccc[nH]1,52.8
CC(=O)c1cc(C#N)nc(CN)n1,43.1
NC(=O)c1ccc2nc(N)[nH]c2c1,0.0

## C11H19NO (±0.2 kcal/mol)

isomer,ΔH relative to the lowest isomer listed (kcal/mol)
C1CO[C@H]2[C@H](C1)CN[C@@H]1CCC[C@@H]21,9.6
C1CO[C@H]2[C@@H](C1)CN[C@H]1CCC[C@@H]21,8.7
C1CO[C@H]2[C@@H](C1)CN[C@H]1CCC[C@H]21,4.1
C1CO[C@H]2[C@H](C1)CN[C@H]1CCC[C@@H]21,0.0